## Computed isomers of C12H20N2O3S (gas phase, 298.15 K, from a machine-learned potential, ±0.3 kcal/mol)

isomer                                               ΔH relative to the lowest isomer listed (kcal/mol)
O=CN1CCC[C@@H]1S(=O)(=O)[C@@H]1CCC[C@H]2NC[C@@H]12   0.0
O=CN1CCC[C@@H]1S(=O)(=O)[C@@H]1CCC[C@@H]2NC[C@@H]21  2.3
O=CN1CCC[C@@H]1S(=O)(=O)[C@@H]1CCC[C@@H]2NC[C@H]21   7.7
O=CN1CCC[C@@H]1S(=O)(=O)[C@@H]1CCC[C@H]2NC[C@H]12    10.5